**Geometry (calculated, gas phase, Å, at the energy minimum)**

19
C6H9NO2S
H -0.9062 1.1592 2.2766
N 0.9635 2.0504 -0.2638
H 1.7204 2.6243 -0.5881
C -0.2652 2.6065 -0.2481
C -0.8395 -0.5381 1.1142
C 0.9257 -2.7518 -1.1481
H 1.8917 -3.0076 -1.5761
H -1.1181 -2.6402 0.9822
C -1.0411 0.7420 1.2850
C -0.4795 -1.7713 0.8924
S 1.2414 -2.0626 0.4804
H 0.3119 -3.6451 -1.0459
H -2.2320 2.3262 0.4602
O 1.8621 -0.7334 0.2610
O -0.4895 3.7592 -0.5711
C -1.4067 1.6799 0.1717
H 0.4245 -1.9948 -1.7473
H 1.1459 1.0841 -0.0261
H -1.7091 1.1131 -0.7092
SMILES: C[S@@](=O)C=C=CCC(N)=O